Computed vibrations (isolated molecules, harmonic):

Cc1cccc(NC(=O)CN)c1, C9H12N2O:

Frequencies (harmonic, cm-1): 29, 35, 70, 104, 126, 205, 214, 236, 266, 312, 393, 446, 483, 526, 531, 564, 601, 676, 700, 744, 773, 789, 868, 890, 925, 938, 951, 984, 990, 1016, 1032, 1065, 1095, 1122, 1177, 1186, 1190, 1258, 1289, 1324, 1332, 1350, 1394, 1417, 1470, 1485, 1497, 1502, 1523, 1586, 1646, 1657, 1668, 1754, 3040, 3053, 3105, 3107, 3130, 3170, 3179, 3200, 3234, 3528, 3548, 3615
Zero-point energy: 126.2 kcal/mol
Entropy at 298.15 K (vibrations below 60 cm^-1 counted as 60): 452.7 J/(mol K)
Rotational constants (GHz): 1.968, 0.518, 0.414

C/N=C(/CC(N)=O)c1ccc(C#N)cc1, C11H11N3O:

Frequencies (harmonic, cm-1): 42, 51, 59, 68, 119, 135, 159, 186, 222, 248, 273, 328, 395, 406, 420, 464, 472, 524, 545, 555, 570, 602, 627, 644, 669, 753, 784, 816, 856, 869, 901, 930, 986, 1006, 1026, 1043, 1077, 1120, 1131, 1142, 1177, 1188, 1204, 1226, 1277, 1301, 1331, 1346, 1378, 1436, 1441, 1482, 1495, 1514, 1546, 1602, 1632, 1657, 1694, 1767, 2282, 3029, 3085, 3104, 3118, 3158, 3179, 3197, 3212, 3213, 3558, 3701
Zero-point energy: 128.3 kcal/mol
Entropy at 298.15 K (vibrations below 60 cm^-1 counted as 60): 499.8 J/(mol K)
Rotational constants (GHz): 1.190, 0.328, 0.272

C/N=C(\CC(N)=O)c1ccc(C#N)cc1, C11H11N3O:

Frequencies (harmonic, cm-1): 30, 45, 57, 73, 98, 115, 134, 187, 209, 279, 301, 320, 353, 408, 413, 419, 474, 514, 536, 541, 554, 560, 636, 652, 661, 737, 756, 819, 858, 864, 892, 932, 988, 1006, 1017, 1039, 1092, 1102, 1111, 1133, 1160, 1192, 1204, 1225, 1295, 1318, 1328, 1342, 1372, 1435, 1439, 1476, 1501, 1525, 1547, 1605, 1632, 1656, 1684, 1771, 2280, 3017, 3083, 3091, 3138, 3143, 3197, 3204, 3214, 3222, 3591, 3724
Zero-point energy: 128.0 kcal/mol
Entropy at 298.15 K (vibrations below 60 cm^-1 counted as 60): 504.9 J/(mol K)
Rotational constants (GHz): 1.134, 0.334, 0.275